Bond strengths (calculated, gas phase, 298.15 K, ±2 kJ/mol):

**CC(=O)Oc1cc(CN)ccc1N(C)C**

| bond | radicals formed | bond dissociation enthalpy (kJ/mol) |
| --- | --- | --- |
| C-N | C[N]c1ccc(CN)cc1OC(C)=O + methyl radical, [CH3] | 286 |
| C-O | acetyl radical, C[C]=O + CN(C)c1ccc(CN)cc1[O] | 288 |
| C-N | [CH2]c1ccc(N(C)C)c(OC(C)=O)c1 + amino radical, [NH2] | 304 |
| C-H | CC(=O)Oc1cc([CH]N)ccc1N(C)C + hydrogen atom, [H] | 336 |
| C-H | [CH2]N(C)c1ccc(CN)cc1OC(C)=O + hydrogen atom, [H] | 383 |
| C-C | methyl radical, [CH3] + CN(C)c1ccc(CN)cc1O[C]=O | 388 |
| C-N | CC(=O)Oc1[c]ccc(CN)c1 + C[N]C | 398 |
| C-C | CC(=O)Oc1c[c]ccc1N(C)C + [CH2]N | 402 |
| C-O | CC([O])=O + CN(C)c1[c]cc(CN)cc1 | 411 |
| C-H | [CH2]C(=O)Oc1cc(CN)ccc1N(C)C + hydrogen atom, [H] | 413 |
| N-H | CC(=O)Oc1cc(C[NH])ccc1N(C)C + hydrogen atom, [H] | 421 |
| C-H | CC(=O)Oc1cc(CN)c[c]c1N(C)C + hydrogen atom, [H] | 470 |
| C-H | CC(=O)Oc1cc(CN)[c]cc1N(C)C + hydrogen atom, [H] | 471 |
| C-H | CC(=O)Oc1[c]c(CN)ccc1N(C)C + hydrogen atom, [H] | 478 |

**CCC(C)(C)CN(C)C**

| bond | radicals formed | bond dissociation enthalpy (kJ/mol) |
| --- | --- | --- |
| C-N | CCC(C)(C)C[N]C + methyl radical, [CH3] | 315 |
| C-C | CC[C](C)C + [CH2]N(C)C | 319 |
| C-N | [CH2]C(C)(C)CC + C[N]C | 327 |
| C-C | ethyl radical, [CH2]C + C[C](C)CN(C)C | 347 |
| C-C | CC[C](C)CN(C)C + methyl radical, [CH3] | 354 |
| C-C | methyl radical, [CH3] + [CH2]C(C)(C)CN(C)C | 373 |
| C-H | [CH2]N(C)CC(C)(C)CC + hydrogen atom, [H] | 382 |
| C-H | CCC(C)(C)[CH]N(C)C + hydrogen atom, [H] | 397 |
| C-H | C[CH]C(C)(C)CN(C)C + hydrogen atom, [H] | 411 |
| C-H | [CH2]CC(C)(C)CN(C)C + hydrogen atom, [H] | 421 |
| C-H | [CH2]C(C)(CC)CN(C)C + hydrogen atom, [H] | 427 |

**CC(=O)CC=CC(C)(C)C**

| bond | radicals formed | bond dissociation enthalpy (kJ/mol) |
| --- | --- | --- |
| C-C | acetyl radical, C[C]=O + [CH2]C=CC(C)(C)C | 289 |
| C-C | C[C](C)C=CCC(C)=O + methyl radical, [CH3] | 308 |
| C-H | CC(=O)[CH]C=CC(C)(C)C + hydrogen atom, [H] | 334 |
| C-C | methyl radical, [CH3] + CC(C)(C)C=CC[C]=O | 352 |
| C-C | [CH2]C(C)=O + [CH]=CC(C)(C)C | 396 |
| C-H | [CH2]C(=O)CC=CC(C)(C)C + hydrogen atom, [H] | 402 |
| C-C | [CH]=CCC(C)=O + tert-butyl radical, C[C](C)C | 410 |
| C-H | [CH2]C(C)(C)C=CCC(C)=O + hydrogen atom, [H] | 428 |
| C-H | CC(=O)C[C]=CC(C)(C)C + hydrogen atom, [H] | 453 |
| C-H | CC(=O)CC=[C]C(C)(C)C + hydrogen atom, [H] | 453 |

**N#CCC(O)CCN**

| bond | radicals formed | bond dissociation enthalpy (kJ/mol) |
| --- | --- | --- |
| C-C | [CH2]C#N + NCC[CH]O | 332 |
| C-C | [CH2]C(O)CC#N + [CH2]N | 362 |
| C-N | [CH2]CC(O)CC#N + amino radical, [NH2] | 370 |
| C-C | N#CC[CH]O + [CH2]CN | 384 |
| C-H | N#CC[C](O)CCN + hydrogen atom, [H] | 387 |
| C-H | N#CCC(O)C[CH]N + hydrogen atom, [H] | 389 |
| C-H | N#C[CH]C(O)CCN + hydrogen atom, [H] | 392 |
| C-O | N#CC[CH]CCN + hydroxyl radical, [OH] | 412 |
| N-H | N#CCC(O)CC[NH] + hydrogen atom, [H] | 418 |
| C-H | N#CCC(O)[CH]CN + hydrogen atom, [H] | 421 |
| O-H | N#CCC([O])CCN + hydrogen atom, [H] | 455 |
| C-C | [C]#N + [CH2]C(O)CCN | 513 |

**C=CCNC(=O)NCC=C**

| bond | radicals formed | bond dissociation enthalpy (kJ/mol) |
| --- | --- | --- |
| C-N | allyl radical, [CH2]C=C + C=CCNC([NH])=O | 317 |
| C-H | C=C[CH]NC(=O)NCC=C + hydrogen atom, [H] | 332 |
| C-N | C=CC[NH] + C=CCN[C]=O | 394 |
| C-C | vinyl radical, [CH]=C + [CH2]NC(=O)NCC=C | 396 |
| N-H | C=CC[N]C(=O)NCC=C + hydrogen atom, [H] | 429 |
| C-H | C=[C]CNC(=O)NCC=C + hydrogen atom, [H] | 459 |
| C-H | [CH]=CCNC(=O)NCC=C + hydrogen atom, [H] | 464 |

**[N-]=[N+]=CC=CC(N)=O**

| bond | radicals formed | bond dissociation enthalpy (kJ/mol) |
| --- | --- | --- |
| C-H | [N-]=[N+]=[C]C=CC(N)=O + hydrogen atom, [H] | 405 |
| C-N | [N-]=[N+]=CC=C[C]=O + amino radical, [NH2] | 411 |
| C-C | [CH]=CC=[N+]=[N-] + N[C]=O | 434 |
| C-C | [CH]=[N+]=[N-] + [CH]=CC(N)=O | 444 |
| C-H | [N-]=[N+]=C[C]=CC(N)=O + hydrogen atom, [H] | 444 |
| N-H | [N-]=[N+]=CC=CC([NH])=O + hydrogen atom, [H] | 464 |
| C-H | [N-]=[N+]=CC=[C]C(N)=O + hydrogen atom, [H] | 467 |